Effects of one substituent (computed, gas phase, 298.15 K, machine-learned potential, ±0.5 kcal/mol):

Bond dissociation enthalpy:

substituent	molecule	product	bond dissociation enthalpy (kcal/mol)
acetamido	CCCCCNC(C)=O	[CH2]CCCCNC(C)=O + [H]	101.2
methoxycarbonyl	CCCCCC(=O)OC	[CH2]CCCCC(=O)OC + [H]	101.3
carboxy	CCCCCC(=O)O	[CH2]CCCCC(=O)O + [H]	101.3
H	pentane, CCCCC	[CH2]CCCC + [H]	101.3
isopropyl	CCCCCC(C)C	[CH2]CCCCC(C)C + [H]	101.4
tert-butyl	CCCCCC(C)(C)C	[CH2]CCCCC(C)(C)C + [H]	101.4
cyclopropyl	CCCCCC1CC1	[CH2]CCCCC1CC1 + [H]	101.4
acetoxy	CCCCCOC(C)=O	[CH2]CCCCOC(C)=O + [H]	101.4
dimethylamino	CCCCCN(C)C	[CH2]CCCCN(C)C + [H]	101.4
methoxy	CCCCCOC	[CH2]CCCCOC + [H]	101.4
ethynyl	C#CCCCCC	C#CCCCC[CH2] + [H]	101.4
carbamoyl	CCCCCC(N)=O	[CH2]CCCCC(N)=O + [H]	101.4
vinyl	C=CCCCCC	[CH2]CCCCC=C + [H]	101.4
acetyl	CCCCCC(C)=O	[CH2]CCCCC(C)=O + [H]	101.4
chloro	CCCCCCl	[CH2]CCCCCl + [H]	101.4
fluoro	CCCCCF	[CH2]CCCCF + [H]	101.4
methylthio	CCCCCSC	[CH2]CCCCSC + [H]	101.4
mercapto	CCCCCS	[CH2]CCCCS + [H]	101.5
bromo	CCCCCBr	[CH2]CCCCBr + [H]	101.5
formyl	CCCCCC=O	[CH2]CCCCC=O + [H]	101.5
trifluoromethyl	CCCCCC(F)(F)F	[CH2]CCCCC(F)(F)F + [H]	101.5
ethyl	CCCCCCC	[CH2]CCCCCC + [H]	101.5
cyano	CCCCCC#N	[CH2]CCCCC#N + [H]	101.6
methylsulfonyl	CCCCCS(C)(=O)=O	[CH2]CCCCS(C)(=O)=O + [H]	101.6
nitro	CCCCC[N+](=O)[O-]	[CH2]CCCC[N+](=O)[O-] + [H]	102.0

substituent	molecule	product	bond dissociation enthalpy (kcal/mol)
4-aminophenyl	Nc1ccc(C(Cl)CC(=O)O)cc1	Nc1ccc([CH]Cl)cc1 + [CH2]C(=O)O	72.2
chloro	O=C(O)CC(Cl)Cl	[CH2]C(=O)O + Cl[CH]Cl	82.2
cyclobutyl	O=C(O)CC(Cl)C1CCC1	[CH2]C(=O)O + Cl[CH]C1CCC1	83.3
methyl	CC(Cl)CC(=O)O	C[CH]Cl + [CH2]C(=O)O	83.9
carboxymethyl	O=C(O)CC(Cl)CC(=O)O	[CH2]C(=O)O + O=C(O)C[CH]Cl	84.0
H	O=C(O)CCCl	[CH2]C(=O)O + [CH2]Cl	84.4

Deprotonation enthalpy:

substituent	molecule	product	deprotonation enthalpy (kcal/mol)
nitro	CC(=O)Oc1cc([N+](=O)[O-])n[nH]1	CC(=O)Oc1cc([N+](=O)[O-])n[n-]1	324.3
carboxy	CC(=O)Oc1cc(C(=O)O)n[nH]1	CC(=O)Oc1cc(C(=O)O)n[n-]1	325.5
cyano	CC(=O)Oc1cc(C#N)n[nH]1	CC(=O)Oc1cc(C#N)n[n-]1	326.5
methylsulfonyl	CC(=O)Oc1cc(S(C)(=O)=O)n[nH]1	CC(=O)Oc1cc(S(C)(=O)=O)n[n-]1	329.3
formyl	CC(=O)Oc1cc(C=O)n[nH]1	CC(=O)Oc1cc(C=O)n[n-]1	330.3
trifluoromethyl	CC(=O)Oc1cc(C(F)(F)F)n[nH]1	CC(=O)Oc1cc(C(F)(F)F)n[n-]1	330.8
acetyl	CC(=O)Oc1cc(C(C)=O)n[nH]1	CC(=O)Oc1cc(C(C)=O)n[n-]1	332.3
carbamoyl	CC(=O)Oc1cc(C(N)=O)n[nH]1	CC(=O)Oc1cc(C(N)=O)n[n-]1	332.5
bromo	CC(=O)Oc1cc(Br)n[nH]1	CC(=O)Oc1cc(Br)n[n-]1	333.8
chloro	CC(=O)Oc1cc(Cl)n[nH]1	CC(=O)Oc1cc(Cl)n[n-]1	334.7
ethynyl	C#Cc1cc(OC(C)=O)[nH]n1	C#Cc1cc(OC(C)=O)[n-]n1	335.6
hydroxymethyl	CC(=O)Oc1cc(CO)n[nH]1	CC(=O)Oc1cc(CO)n[n-]1	336.8
fluoro	CC(=O)Oc1cc(F)n[nH]1	CC(=O)Oc1cc(F)n[n-]1	337.1
phenyl	CC(=O)Oc1cc(-c2ccccc2)n[nH]1	CC(=O)Oc1cc(-c2ccccc2)n[n-]1	337.3
methoxycarbonyl	COC(=O)c1cc(OC(C)=O)[nH]n1	COC(=O)c1cc(OC(C)=O)[n-]n1	337.3
vinyl	C=Cc1cc(OC(C)=O)[nH]n1	C=Cc1cc(OC(C)=O)[n-]n1	339.2
benzyl	CC(=O)Oc1cc(Cc2ccccc2)n[nH]1	CC(=O)Oc1cc(Cc2ccccc2)n[n-]1	340.2
aminomethyl	CC(=O)Oc1cc(CN)n[nH]1	CC(=O)Oc1cc(CN)n[n-]1	340.3
acetamido	CC(=O)Nc1cc(OC(C)=O)[nH]n1	CC(=O)Nc1cc(OC(C)=O)[n-]n1	340.4
hydroxy	CC(=O)Oc1cc(O)n[nH]1	CC(=O)Oc1cc(O)n[n-]1	341.2
mercapto	CC(=O)Oc1cc(S)n[nH]1	CC(=O)Oc1cc(S)n[n-]1	341.3
tert-butyl	CC(=O)Oc1cc(C(C)(C)C)n[nH]1	CC(=O)Oc1cc(C(C)(C)C)n[n-]1	342.0
methylthio	CSc1cc(OC(C)=O)[nH]n1	CSc1cc(OC(C)=O)[n-]n1	342.2
methoxy	COc1cc(OC(C)=O)[nH]n1	COc1cc(OC(C)=O)[n-]n1	342.5
cyclopropyl	CC(=O)Oc1cc(C2CC2)n[nH]1	CC(=O)Oc1cc(C2CC2)n[n-]1	342.6
H	CC(=O)Oc1ccn[nH]1	CC(=O)Oc1ccn[n-]1	342.9
isopropyl	CC(=O)Oc1cc(C(C)C)n[nH]1	CC(=O)Oc1cc(C(C)C)n[n-]1	343.2
ethyl	CCc1cc(OC(C)=O)[nH]n1	CCc1cc(OC(C)=O)[n-]n1	343.4
dimethylamino	CC(=O)Oc1cc(N(C)C)n[nH]1	CC(=O)Oc1cc(N(C)C)n[n-]1	343.8
amino	CC(=O)Oc1cc(N)n[nH]1	CC(=O)Oc1cc(N)n[n-]1	344.2